# Deprotonation enthalpies (calculated, isolated molecules, 298.15 K, machine-learned potential, ±0.4 kcal/mol)

## C=CC=CC(=O)S(C)=O

ion formed: atom, deprotonation enthalpy (kcal/mol)
C=CC=CC(=O)S([CH2-])=O: C, 363.8

## C#CC(=O)C=O

[C-]#CC(=O)C=O: C, 353.5

## C=CC(=O)C(=O)S

C=CC(=O)C(=O)[S-]: S, 327.2

## C=CC(=O)C(N)=O

C=CC(=O)C([NH-])=O: N, 354.8